# Isomers of C20H32N2O (calculated, isolated molecules, 298.15 K, ±1.4 kJ/mol)

isomer,relative enthalpy (kJ/mol)
CC(C)[C@]1(CC(=O)C2CC2)CCCCC[C@H]2CN(C#N)CC[C@H]21,0
CC(C)[C@]1(CC(=O)C2CC2)CCCCC[C@@H]2CN(C#N)CC[C@H]21,7
CC(C)[C@]1(CC(=O)C2CC2)CCCCC[C@H]2CN(C#N)CC[C@@H]21,15
CC(C)[C@]1(CC(=O)C2CC2)CCCCC[C@@H]2CN(C#N)CC[C@@H]21,31